Bond dissociation enthalpy by substituent, computed (gas phase, 298.15 K, ±0.5 kcal/mol)

substituent: molecule; product; bond dissociation enthalpy (kcal/mol)
- formyl: CC(=O)OCCCCC=O; [CH2]OC(C)=O + [CH2]CCC=O; 89.3
- cyclopropyl: CC(=O)OCCCCC1CC1; [CH2]OC(C)=O + [CH2]CCC1CC1; 89.5
- ethyl: CCCCCCOC(C)=O; [CH2]CCCC + [CH2]OC(C)=O; 89.5
- trifluoromethyl: CC(=O)OCCCCC(F)(F)F; [CH2]OC(C)=O + [CH2]CCC(F)(F)F; 89.5
- amino: CC(=O)OCCCCN; [CH2]OC(C)=O + [CH2]CCN; 89.6
- vinyl: C=CCCCCOC(C)=O; [CH2]CCC=C + [CH2]OC(C)=O; 89.6
- carboxy: CC(=O)OCCCCC(=O)O; [CH2]OC(C)=O + [CH2]CCC(=O)O; 89.7
- dimethylamino: CC(=O)OCCCCN(C)C; [CH2]OC(C)=O + [CH2]CCN(C)C; 89.7
- mercapto: CC(=O)OCCCCS; [CH2]OC(C)=O + [CH2]CCS; 89.7
- ethynyl: C#CCCCCOC(C)=O; C#CCC[CH2] + [CH2]OC(C)=O; 89.8
- acetoxy: CC(=O)OCCCCOC(C)=O; [CH2]OC(C)=O + [CH2]CCOC(C)=O; 89.8
- diazomethyl: CC(=O)OCCCCC=[N+]=[N-]; [CH2]OC(C)=O + [CH2]CCC=[N+]=[N-]; 89.9
- bromo: CC(=O)OCCCCBr; [CH2]OC(C)=O + [CH2]CCBr; 90.0
- methoxy: COCCCCOC(C)=O; [CH2]CCOC + [CH2]OC(C)=O; 90.0
- azido: CC(=O)OCCCCN=[N+]=[N-]; [CH2]OC(C)=O + [CH2]CCN=[N+]=[N-]; 90.2
- benzyl: CC(=O)OCCCCCc1ccccc1; [CH2]OC(C)=O + [CH2]CCCc1ccccc1; 90.7
- nitro: CC(=O)OCCCC[N+](=O)[O-]; [CH2]OC(C)=O + [CH2]CC[N+](=O)[O-]; 90.8
- acetamido: CC(=O)NCCCCOC(C)=O; [CH2]CCNC(C)=O + [CH2]OC(C)=O; 91.6
- hydroxymethyl: CC(=O)OCCCCCO; [CH2]OC(C)=O + [CH2]CCCO; 91.6
- dimethoxyphosphoryloxy: COP(=O)(OC)OCCCCOC(C)=O; [CH2]CCOP(=O)(OC)OC + [CH2]OC(C)=O; 92.6

- 2-hydroxyethyl: COCCC(Br)CCO; CO[CH]CC(Br)CCO + [H]; 94.3
- phenoxy: COCCC(Br)Oc1ccccc1; CO[CH]CC(Br)Oc1ccccc1 + [H]; 95.3
- benzyl: COCCC(Br)Cc1ccccc1; CO[CH]CC(Br)Cc1ccccc1 + [H]; 95.3
- methyl: COCCC(C)Br; CO[CH]CC(C)Br + [H]; 95.3
- allyl: C=CCC(Br)CCOC; C=CCC(Br)C[CH]OC + [H]; 95.4
- H: COCCCBr; CO[CH]CCBr + [H]; 95.5
- silyl: COCCC([SiH3])Br; CO[CH]CC([SiH3])Br + [H]; 95.6
- dimethylamino: COCCC(Br)N(C)C; CO[CH]CC(Br)N(C)C + [H]; 96.1

- methoxy: COc1cccnc1C1CC1; COc1c[c]cnc1C1CC1 + [H]; 113.1
- acetamido: CC(=O)Nc1cccnc1C1CC1; CC(=O)Nc1c[c]cnc1C1CC1 + [H]; 113.2
- tert-butyl: CC(C)(C)c1cccnc1C1CC1; CC(C)(C)c1c[c]cnc1C1CC1 + [H]; 113.2
- isopropyl: CC(C)c1cccnc1C1CC1; CC(C)c1c[c]cnc1C1CC1 + [H]; 113.3
- hydroxy: Oc1cccnc1C1CC1; Oc1c[c]cnc1C1CC1 + [H]; 113.3
- methylthio: CSc1cccnc1C1CC1; CSc1c[c]cnc1C1CC1 + [H]; 113.4
- methyl: Cc1cccnc1C1CC1; Cc1c[c]cnc1C1CC1 + [H]; 113.4
- hydroxymethyl: OCc1cccnc1C1CC1; OCc1c[c]cnc1C1CC1 + [H]; 113.5
- aminomethyl: NCc1cccnc1C1CC1; NCc1c[c]cnc1C1CC1 + [H]; 113.5
- benzyl: c1ccc(Cc2cccnc2C2CC2)cc1; [c]1cnc(C2CC2)c(Cc2ccccc2)c1 + [H]; 113.5
- phenyl: c1ccc(-c2cccnc2C2CC2)cc1; [c]1cnc(C2CC2)c(-c2ccccc2)c1 + [H]; 113.5
- mercapto: Sc1cccnc1C1CC1; Sc1c[c]cnc1C1CC1 + [H]; 113.6
- fluoro: Fc1cccnc1C1CC1; Fc1c[c]cnc1C1CC1 + [H]; 113.7
- chloro: Clc1cccnc1C1CC1; Clc1c[c]cnc1C1CC1 + [H]; 113.7
- ethynyl: C#Cc1cccnc1C1CC1; C#Cc1c[c]cnc1C1CC1 + [H]; 113.8
- acetyl: CC(=O)c1cccnc1C1CC1; CC(=O)c1c[c]cnc1C1CC1 + [H]; 113.8
- methoxycarbonyl: COC(=O)c1cccnc1C1CC1; COC(=O)c1c[c]cnc1C1CC1 + [H]; 113.9
- carboxy: O=C(O)c1cccnc1C1CC1; O=C(O)c1c[c]cnc1C1CC1 + [H]; 114.1
- methylsulfonyl: CS(=O)(=O)c1cccnc1C1CC1; CS(=O)(=O)c1c[c]cnc1C1CC1 + [H]; 114.3
- nitro: O=[N+]([O-])c1cccnc1C1CC1; O=[N+]([O-])c1c[c]cnc1C1CC1 + [H]; 114.5